Computed conformers of COC(=O)c1cc(C(=O)O)ccn1 (gas phase, atoms numbered as in the SMILES, hydrogens last, machine-learned potential, ±0.1 kcal/mol)

| conformer | shape | relative energy (kcal/mol) |
| --- | --- | --- |
| 1 | C1-O2-C3-O4 0°; O2-C3-C5-C6 -179°; C6-C7-C8-O9 180°; C7-C8-O10-H18 180° | 0.00 |
| 2 | C1-O2-C3-O4 0°; O2-C3-C5-C6 180°; C6-C7-C8-O9 0°; C7-C8-O10-H18 -180° | 0.34 |
| 3 | C1-O2-C3-O4 0°; O2-C3-C5-C6 -1°; C6-C7-C8-O9 179°; C7-C8-O10-H18 -180° | 1.25 |
| 4 | C1-O2-C3-O4 0°; O2-C3-C5-C6 -1°; C6-C7-C8-O9 1°; C7-C8-O10-H18 180° | 1.31 |